Geometry and vibrations, computed (isolated molecules, Å, at the energy minimum)

C=C[C@H]1C[C@H](N)[C@@]2(C)OCC[C@H]12, C10H17NO

29
C=C[C@H]1C[C@H](N)[C@@]2(C)OCC[C@H]12 C10H17NO
H 2.8540 -0.5528 -0.9813
H 0.4886 -1.4056 -0.6789
C 2.6279 0.0837 -0.1300
C 1.1921 0.4510 0.0442
H 4.6392 0.1748 0.4959
H 1.2429 1.0842 -2.0720
H 1.1008 1.0962 0.9208
H -1.4223 -3.1727 0.5410
H 3.4247 1.1125 1.5260
N -1.7212 1.4356 -2.1154
C -0.7934 0.4904 -1.5239
H -1.0753 1.7630 0.8453
H -0.6539 -0.3175 -2.2448
H -1.6879 0.4307 1.8269
H -2.6801 1.0919 0.5336
C 0.5771 1.1595 -1.2134
H -2.1830 -2.1106 1.7339
C -1.4659 -2.1507 0.9129
C -0.0643 -1.6325 1.3454
C -1.6590 0.8426 0.8196
C 3.6169 0.4767 0.6715
H -1.9174 2.1952 -1.4764
C -1.1083 -0.1689 -0.1791
H -0.1195 -1.0693 2.2761
H -2.6019 0.9830 -2.3229
H 0.4326 2.2241 -1.0243
O -1.9362 -1.3241 -0.1771
C 0.2524 -0.7414 0.1625
H 0.6405 -2.4490 1.4838

Vibrational wavenumbers, cm⁻¹: 74, 85, 120, 150, 226, 236, 241, 263, 292, 304, 326, 374, 425, 448, 502, 547, 567, 617, 686, 699, 774, 837, 856, 866, 916, 922, 932, 947, 948, 979, 1004, 1016, 1021, 1050, 1089, 1102, 1124, 1142, 1184, 1192, 1199, 1220, 1243, 1264, 1276, 1286, 1300, 1306, 1316, 1326, 1331, 1360, 1378, 1408, 1426, 1439, 1468, 1491, 1497, 1502, 1517, 1532, 1660, 1693, 2988, 3043, 3046, 3048, 3055, 3058, 3071, 3097, 3106, 3119, 3123, 3128, 3128, 3144, 3235, 3498, 3587
Zero-point energy: 163.0 kcal/mol
Entropy at 298.15 K (vibrations below 60 cm^-1 counted as 60): 438.9 J/(mol K)
Rotational constants (GHz): 1.263, 0.835, 0.586

C=C[C@H]1C(=O)NC(=O)[C@H]1Br, C6H6BrNO2

16
C=C[C@H]1C(=O)NC(=O)[C@H]1Br C6H6BrNO2
C -0.1329 -0.3183 -0.1006
H -1.6577 -0.6687 -3.1947
C -1.3871 -0.8661 -2.1683
N 1.6432 0.0612 1.3770
O 0.5229 1.0388 3.1390
H -1.5281 0.5204 1.4065
C -0.5361 -0.0774 -1.5174
H -1.8324 -1.7303 -1.6932
H 2.5529 0.0013 1.8054
H -0.5340 -1.2866 0.2175
Br -0.5897 2.5277 0.3074
H -0.0940 0.7772 -2.0113
O 2.1908 -0.8927 -0.6449
C 1.3775 -0.4296 0.1066
C -0.5544 0.6975 0.9663
C 0.5589 0.6456 2.0048

Vibrational wavenumbers, cm⁻¹: 45, 60, 133, 156, 169, 230, 325, 358, 441, 524, 574, 592, 640, 647, 712, 750, 761, 877, 914, 953, 1000, 1010, 1048, 1166, 1192, 1210, 1236, 1285, 1308, 1330, 1357, 1373, 1467, 1696, 1813, 1853, 3029, 3149, 3164, 3189, 3245, 3625
Zero-point energy: 72.3 kcal/mol
Entropy at 298.15 K (vibrations below 60 cm^-1 counted as 60): 412.4 J/(mol K)
Rotational constants (GHz): 1.116, 0.907, 0.592

C=C[C@H]1C(=O)NC(=O)[C@@H]1Br, C6H6BrNO2

16
C=C[C@H]1C(=O)NC(=O)[C@@H]1Br C6H6BrNO2
Br -2.1907 1.7557 0.0504
C 1.1138 0.3762 -1.1994
C 1.4993 1.6450 -1.0900
C -1.2307 -0.4806 1.5562
C -0.7570 0.5786 0.5651
H -0.0235 1.2000 1.0751
H -0.7019 -2.5120 1.7079
O -1.9380 -0.3350 2.5131
N -0.6285 -1.6650 1.1668
H -0.8806 -0.3367 -1.3724
C -0.1293 -0.1937 -0.5882
C 0.0949 -1.5895 -0.0107
H 0.9245 2.3791 -0.5410
H 2.4042 1.9872 -1.5689
O 0.7446 -2.4800 -0.4886
H 1.6989 -0.3293 -1.7755

Vibrational wavenumbers, cm⁻¹: 42, 102, 132, 134, 189, 203, 293, 402, 435, 512, 595, 605, 629, 639, 661, 738, 817, 901, 938, 949, 1008, 1028, 1036, 1159, 1190, 1197, 1239, 1271, 1324, 1336, 1364, 1377, 1462, 1694, 1815, 1856, 3027, 3106, 3151, 3180, 3244, 3618
Zero-point energy: 72.3 kcal/mol
Entropy at 298.15 K (vibrations below 60 cm^-1 counted as 60): 410.0 J/(mol K)
Rotational constants (GHz): 1.284, 0.779, 0.537

c1ccc(CCCc2ccncc2)cc1, C14H15N

30
c1ccc(CCCc2ccncc2)cc1 C14H15N
H -1.0272 0.6279 -1.7281
C 0.7339 -1.6685 0.7928
C 0.1220 -1.5658 -0.6060
H 0.2109 -2.5369 -1.0977
C 0.7685 -0.5081 -1.4624
H 1.7846 -1.9537 0.7133
C -1.6751 -0.7021 2.5475
C 0.0290 0.5645 -1.9570
H 0.0376 2.3720 -3.1138
C 0.6294 1.5495 -2.7370
C -0.7752 0.0790 1.8234
H 0.2331 -2.4707 1.3385
H 2.4546 2.2388 -3.6345
C 2.1289 -0.5749 -1.7715
C 0.6419 -0.3679 1.5943
C 1.9850 1.4750 -3.0314
H 1.1859 0.4204 1.0719
H 1.1321 -0.5120 2.5592
H -2.9668 2.5712 1.1485
H -1.3673 -1.6456 2.9790
C -2.9796 -0.2606 2.7187
H 3.7881 0.3362 -2.7763
H -0.6100 1.9317 0.7415
H -3.6871 -0.8580 3.2795
N -3.4478 0.8911 2.2270
H 2.7204 -1.4047 -1.4050
H -0.9450 -1.3522 -0.5207
C -1.2570 1.2801 1.3135
C 2.7339 0.4064 -2.5469
C -2.5818 1.6380 1.5399

Vibrational wavenumbers, cm⁻¹: 21, 26, 56, 69, 104, 197, 214, 300, 350, 372, 386, 412, 416, 486, 498, 553, 599, 628, 678, 710, 741, 751, 764, 794, 818, 853, 861, 888, 894, 930, 980, 988, 998, 1004, 1005, 1010, 1020, 1021, 1051, 1077, 1092, 1102, 1115, 1168, 1174, 1188, 1200, 1232, 1237, 1246, 1269, 1298, 1325, 1350, 1362, 1374, 1390, 1392, 1446, 1484, 1489, 1494, 1497, 1532, 1534, 1609, 1632, 1648, 1654, 3034, 3038, 3043, 3074, 3086, 3092, 3167, 3167, 3168, 3172, 3185, 3186, 3190, 3194, 3206
Zero-point energy: 160.2 kcal/mol
Entropy at 298.15 K (vibrations below 60 cm^-1 counted as 60): 470.5 J/(mol K)
Rotational constants (GHz): 1.265, 0.354, 0.303

FC(F)(F)Oc1cnnc2ccncc12, C8H4F3N3O

19
FC(F)(F)Oc1cnnc2ccncc12 C8H4F3N3O
N 0.3840 -0.1776 2.3726
C -1.9421 -0.5658 1.9781
N -2.8370 -0.4955 -0.2618
C -0.4987 -0.0992 0.1017
F 1.9901 0.7285 -3.5321
F 3.0390 -0.3301 -1.9823
C 2.1543 0.6285 -2.2319
C -0.6514 -0.2739 1.4872
C 0.8019 0.1866 -0.3419
C 1.8008 0.2726 0.5940
C -2.9735 -0.6634 1.0849
O 0.9359 0.3500 -1.6986
H -3.9763 -0.8858 1.4208
H 2.8269 0.4884 0.3467
N 1.5699 0.0890 1.9229
C -1.6439 -0.2243 -0.7291
H -2.0842 -0.7058 3.0390
H -1.5459 -0.0934 -1.7985
F 2.6503 1.7713 -1.7714

Vibrational wavenumbers, cm⁻¹: 32, 70, 125, 138, 173, 209, 245, 342, 400, 446, 447, 483, 498, 548, 564, 601, 633, 657, 677, 712, 781, 814, 831, 850, 880, 903, 951, 952, 1002, 1039, 1076, 1137, 1178, 1220, 1236, 1242, 1293, 1300, 1319, 1345, 1384, 1421, 1490, 1525, 1588, 1618, 1657, 3189, 3198, 3223, 3242
Zero-point energy: 75.6 kcal/mol
Entropy at 298.15 K (vibrations below 60 cm^-1 counted as 60): 437.6 J/(mol K)
Rotational constants (GHz): 1.266, 0.406, 0.324

CSC[C@H](B(O)O)C(=O)O, C4H9BO4S

19
CSC[C@H](B(O)O)C(=O)O C4H9BO4S
H 1.7564 0.1126 1.4374
C 0.6761 0.2969 -1.0475
C 0.3674 2.7905 0.1203
H 0.1400 0.7334 -1.8900
C -1.1640 -1.3482 -0.9127
O -0.1065 -2.4482 1.4117
H -0.1985 3.0399 -0.7750
H -2.8517 -2.1357 -0.9346
O -0.8203 -1.9154 -1.9181
S 1.6621 1.6041 -0.2809
O 1.4628 -0.7469 1.7743
O -2.3969 -1.4831 -0.3874
H -0.9635 0.3057 0.3655
H 1.3962 -0.4070 -1.4614
C -0.2984 -0.4231 -0.1061
H 0.8643 3.6854 0.4862
B 0.4037 -1.2332 1.0829
H 0.3717 -2.8458 2.1431
H -0.3009 2.4182 0.8926

Vibrational wavenumbers, cm⁻¹: 34, 66, 77, 93, 151, 163, 196, 214, 251, 310, 354, 431, 453, 570, 588, 630, 650, 706, 727, 753, 777, 802, 904, 964, 981, 1000, 1030, 1078, 1107, 1148, 1161, 1247, 1276, 1320, 1361, 1379, 1402, 1452, 1475, 1480, 1492, 1806, 3047, 3050, 3061, 3120, 3137, 3149, 3648, 3769, 3852
Zero-point energy: 91.3 kcal/mol
Entropy at 298.15 K (vibrations below 60 cm^-1 counted as 60): 448.4 J/(mol K)
Rotational constants (GHz): 1.512, 0.774, 0.613